Calculated bond dissociation enthalpy by substituent (isolated molecules, 298.15 K, from a machine-learned potential, ±2 kJ/mol)

substituent: molecule | product | bond dissociation enthalpy (kJ/mol)
H: NCCS | [NH]CCS + [H] | 417.6
aminomethyl: NCC(N)CS | [NH]C(CN)CS + [H] | 421.2
ethyl: CCC(N)CS | CCC([NH])CS + [H] | 421.6
methoxymethyl: COCC(N)CS | COCC([NH])CS + [H] | 421.7
2-oxopropyl: CC(=O)CC(N)CS | CC(=O)CC([NH])CS + [H] | 423.1
acetyl: CC(=O)C(N)CS | CC(=O)C([NH])CS + [H] | 423.8
allyl: C=CCC(N)CS | C=CCC([NH])CS + [H] | 424.5
cyanomethyl: N#CCC(N)CS | N#CCC([NH])CS + [H] | 424.6
fluoromethyl: NC(CF)CS | [NH]C(CF)CS + [H] | 426.2
carboxymethyl: NC(CS)CC(=O)O | [NH]C(CS)CC(=O)O + [H] | 428.2
carboxy: NC(CS)C(=O)O | [NH]C(CS)C(=O)O + [H] | 435.0
nitro: NC(CS)[N+](=O)[O-] | [NH]C(CS)[N+](=O)[O-] + [H] | 439.6

dimethylamino: CN(C)c1cccc(OCN)c1 | CN(C)c1cccc([O])c1 + [CH2]N | 268.9
methylthio: CSc1cccc(OCN)c1 | CSc1cccc([O])c1 + [CH2]N | 269.5
isopropyl: CC(C)c1cccc(OCN)c1 | CC(C)c1cccc([O])c1 + [CH2]N | 270.4
hydroxy: NCOc1cccc(O)c1 | [CH2]N + [O]c1cccc(O)c1 | 270.5
ethyl: CCc1cccc(OCN)c1 | CCc1cccc([O])c1 + [CH2]N | 270.5
H: NCOc1ccccc1 | [CH2]N + [O]c1ccccc1 | 272.0
vinyl: C=Cc1cccc(OCN)c1 | C=Cc1cccc([O])c1 + [CH2]N | 274.4
fluoro: NCOc1cccc(F)c1 | [CH2]N + [O]c1cccc(F)c1 | 276.0
chloro: NCOc1cccc(Cl)c1 | [CH2]N + [O]c1cccc(Cl)c1 | 277.0
carbamoyl: NCOc1cccc(C(N)=O)c1 | [CH2]N + NC(=O)c1cccc([O])c1 | 277.7
cyano: N#Cc1cccc(OCN)c1 | N#Cc1cccc([O])c1 + [CH2]N | 284.5
methylsulfonyl: CS(=O)(=O)c1cccc(OCN)c1 | CS(=O)(=O)c1cccc([O])c1 + [CH2]N | 284.5